## Electron affinities of radicals (computed, gas phase, 298.15 K, machine-learned potential, ±0.6 kcal/mol)

radical,anion,electron affinity (kcal/mol)
CC(C)c1cccc(N[CH]C(N)=O)c1,CC(C)c1cccc(N[CH-]C(N)=O)c1,33.1
CC(C)c1cccc([N]CC(N)=O)c1,CC(C)c1cccc([N-]CC(N)=O)c1,48.8
CC(C)c1cccc(NCC([NH])=O)c1,CC(C)c1cccc(NCC([NH-])=O)c1,78.0